Conformers of C#CCSSCc1ccccc1 (calculated, gas phase, atoms numbered as in the SMILES, hydrogens last, ±0.4 kJ/mol)

conformer  shape                                                                   energy above the lowest (kJ/mol)
1          C2-C3-S4-S5 178°; C3-S4-S5-C6 90°; S4-S5-C6-C7 -59°; S5-C6-C7-C8 100°   0.0
2          C2-C3-S4-S5 -59°; C3-S4-S5-C6 -89°; S4-S5-C6-C7 58°; S5-C6-C7-C8 -104°  0.9
3          C2-C3-S4-S5 74°; C3-S4-S5-C6 -88°; S4-S5-C6-C7 -58°; S5-C6-C7-C8 -79°   4.1
4          C2-C3-S4-S5 -69°; C3-S4-S5-C6 91°; S4-S5-C6-C7 179°; S5-C6-C7-C8 -90°   5.9